Electron affinities of radicals, computed (gas phase, 298.15 K, from a machine-learned potential, ±2 kJ/mol)

| radical | anion | electron affinity (kJ/mol) |
| --- | --- | --- |
| [NH]C(=O)C1CC(F)CC1O | [NH-]C(=O)C1CC(F)CC1O | 346 |
| NC(=O)[C]1CC(F)CC1O | NC(=O)[C-]1CC(F)CC1O | 181 |
| NC(=O)C1CC(F)CC1[O] | NC(=O)C1CC(F)CC1[O-] | 295 |